Bonds broken and formed, computed (gas phase, 298.15 K, bond dissociation enthalpies in kJ/mol, ±2 kJ/mol)

OCC1CCN(CO)C1 + ClCl → OCC1CCN(Cl)C1 + OCCl; broken N-C in OCC1CCN(CO)C1 340.0, Cl-Cl in ClCl 242.0; formed N-Cl in OCC1CCN(Cl)C1 239.7, C-Cl in OCCl 348.1; ΔH 582.0 - 587.8 = -5.8 kJ/mol